Conformers of CC(=O)N[C@]12CCCC[C@H]1CC[C@@H](CN[C@H]1NC[C@@H]1C(C)(C)C)C2, computed (isolated molecules, atoms numbered as in the SMILES, hydrogens last, machine-learned potential, ±0.004 eV):

| conformer | shape | ΔE (eV) |
| --- | --- | --- |
| 1 | C1-C2-N4-C5 -179°; C2-N4-C5-C6 -63°; C12-C13-C14-N15 -61°; C13-C14-N15-C16 178°; C14-N15-C16-N17 71° | 0.000 |
| 2 | C1-C2-N4-C5 178°; C2-N4-C5-C6 -58°; C12-C13-C14-N15 67°; C13-C14-N15-C16 166°; C14-N15-C16-N17 73° | 0.042 |
| 3 | C1-C2-N4-C5 178°; C2-N4-C5-C6 59°; C12-C13-C14-N15 59°; C13-C14-N15-C16 158°; C14-N15-C16-N17 -67° | 0.115 |
| 4 | C1-C2-N4-C5 179°; C2-N4-C5-C6 -174°; C12-C13-C14-N15 65°; C13-C14-N15-C16 174°; C14-N15-C16-N17 174° | 0.222 |
| 5 | C1-C2-N4-C5 0°; C2-N4-C5-C6 178°; C12-C13-C14-N15 -67°; C13-C14-N15-C16 176°; C14-N15-C16-N17 68° | 0.234 |